**Calculated bonds broken and formed (isolated molecules, 298.15 K, bond dissociation enthalpies in kJ/mol, ±3 kJ/mol)**

CC(C)c1ccc2ccc(N)nc2c1 + hydrogen peroxide (OO) → methanol (CO) + CC(O)c1ccc2ccc(N)nc2c1; broken C-C in CC(C)c1ccc2ccc(N)nc2c1 317, O-O in hydrogen peroxide (OO) 210; formed C-O in methanol (CO) 384, C-O in CC(O)c1ccc2ccc(N)nc2c1 347; ΔH 527 - 731 = -204 kJ/mol